Deprotonation enthalpies (calculated, gas phase, 298.15 K, machine-learned potential, ±2 kJ/mol):

**CCCNC(=O)NCS**

{"ion_formed": "CCCNC(=O)NC[S-]", "atom": "S", "deprotonation_enthalpy_kj_per_mol": 1441}
{"ion_formed": "CCCNC(=O)[N-]CS", "atom": "N", "deprotonation_enthalpy_kj_per_mol": 1474}
{"ion_formed": "CCC[N-]C(=O)NCS", "atom": "N", "deprotonation_enthalpy_kj_per_mol": 1480}

**OB(O)C=CCS**

{"ion_formed": "OB(O)C=CC[S-]", "atom": "S", "deprotonation_enthalpy_kj_per_mol": 1417}
{"ion_formed": "[O-]B(O)C=CCS", "atom": "O", "deprotonation_enthalpy_kj_per_mol": 1473}

**Cc1ccc(C=CC(=O)CN)cc1**

{"ion_formed": "Cc1ccc(C=CC(=O)[CH-]N)cc1", "atom": "C", "deprotonation_enthalpy_kj_per_mol": 1484}
{"ion_formed": "Cc1ccc(C=CC(=O)C[NH-])cc1", "atom": "N", "deprotonation_enthalpy_kj_per_mol": 1576}